## Tautomers (computed, isolated molecules, 298.15 K, ±0.03 eV)

tautomer A: tautomer B; ΔH (A to B) (eV); ΔG (A to B) (eV); B at equilibrium (%)
OC(=NC1CCc2ccccc21)NC1CCNC1: O=C(NC1CCNC1)NC1CCc2ccccc21; -0.766; -0.751; >99
OC(=NC1CCNC1)NC1CCc2ccccc21: O=C(NC1CCNC1)NC1CCc2ccccc21; -0.578; -0.592; >99